Bond lengths and angles (calculated, isolated molecules, atoms numbered as in the SMILES, hydrogens last)

C#Cc1cscc1C(C)C:

| bond | length (Å) |
| --- | --- |
| C1#C2 | 1.208 |
| C2-C3 | 1.426 |
| C3:C4 | 1.374 |
| C4:S5 | 1.702 |
| S5:C6 | 1.712 |
| C6:C7 | 1.366 |
| C7-C8 | 1.506 |
| C8-C9 | 1.528 |
| C8-C10 | 1.528 |
| C7:C3 | 1.439 |

| angle | value (degrees) |
| --- | --- |
| C1-C2-C3 | 179.1 |
| C2-C3-C4 | 121.9 |
| C2-C3-C7 | 125.7 |
| C4-C3-C7 | 112.4 |
| C3-C4-S5 | 112.0 |
| C4-S5-C6 | 91.7 |
| S5-C6-C7 | 113.0 |
| C6-C7-C8 | 123.2 |
| C6-C7-C3 | 110.8 |
| C8-C7-C3 | 126.0 |
| C7-C8-C9 | 111.6 |
| C7-C8-C10 | 111.6 |
| C9-C8-C10 | 111.3 |

NC(=O)[C@@H]1CCC[C@H](Br)N1:

| bond | length (Å) |
| --- | --- |
| N1-C2 | 1.358 |
| C2=O3 | 1.215 |
| C2-C4 | 1.537 |
| C4-C5 | 1.525 |
| C5-C6 | 1.525 |
| C6-C7 | 1.522 |
| C7-C8 | 1.513 |
| C8-Br9 | 2.070 |
| C8-N10 | 1.398 |
| N10-C4 | 1.459 |

| angle | value (degrees) |
| --- | --- |
| N1-C2-O3 | 122.8 |
| N1-C2-C4 | 118.3 |
| O3-C2-C4 | 118.7 |
| C2-C4-C5 | 118.5 |
| C2-C4-N10 | 109.9 |
| C5-C4-N10 | 110.7 |
| C4-C5-C6 | 113.0 |
| C5-C6-C7 | 109.3 |
| C6-C7-C8 | 110.9 |
| C7-C8-Br9 | 106.0 |
| C7-C8-N10 | 113.0 |
| Br9-C8-N10 | 114.3 |
| C8-N10-C4 | 118.4 |

O=[N+]([O-])c1cocc1C(F)(F)F:

| bond | length (Å) |
| --- | --- |
| O1=N2 | 1.224 |
| N2-O3 | 1.220 |
| N2-C4 | 1.437 |
| C4:C5 | 1.355 |
| C5:O6 | 1.347 |
| O6:C7 | 1.357 |
| C7:C8 | 1.354 |
| C8-C9 | 1.492 |
| C9-F10 | 1.330 |
| C9-F11 | 1.341 |
| C9-F12 | 1.330 |
| C8:C4 | 1.432 |

| angle | value (degrees) |
| --- | --- |
| O1-N2-O3 | 126.0 |
| O1-N2-C4 | 116.9 |
| O3-N2-C4 | 117.2 |
| N2-C4-C5 | 123.9 |
| N2-C4-C8 | 128.7 |
| C5-C4-C8 | 107.4 |
| C4-C5-O6 | 109.4 |
| C5-O6-C7 | 107.5 |
| O6-C7-C8 | 110.9 |
| C7-C8-C9 | 124.3 |
| C7-C8-C4 | 104.7 |
| C9-C8-C4 | 131.0 |
| C8-C9-F10 | 112.3 |
| C8-C9-F11 | 109.3 |